**Calculated effects of one substituent (gas phase, 298.15 K, ±0.02 eV)**

Bond dissociation enthalpy

| substituent | molecule | product | bond dissociation enthalpy (eV) |
| --- | --- | --- | --- |
| dihydroxyboryl | O=P(O)(O)OCB(O)O | [O]P(=O)(O)OCB(O)O + [H] | 4.933 |
| trimethylsilyl | C[Si](C)(C)COP(=O)(O)O | C[Si](C)(C)COP([O])(=O)O + [H] | 4.947 |
| aminomethyl | NCCOP(=O)(O)O | NCCOP([O])(=O)O + [H] | 4.953 |
| 4-cyanophenyl | N#Cc1ccc(COP(=O)(O)O)cc1 | N#Cc1ccc(COP([O])(=O)O)cc1 + [H] | 4.986 |
| chloromethyl | O=P(O)(O)OCCCl | [O]P(=O)(O)OCCCl + [H] | 4.992 |
| 4-aminophenyl | Nc1ccc(COP(=O)(O)O)cc1 | Nc1ccc(COP([O])(=O)O)cc1 + [H] | 4.998 |
| phenyl | O=P(O)(O)OCc1ccccc1 | [O]P(=O)(O)OCc1ccccc1 + [H] | 5.006 |
| acetamido | CC(=O)NCOP(=O)(O)O | CC(=O)NCOP([O])(=O)O + [H] | 5.009 |
| methoxy | COCOP(=O)(O)O | COCOP([O])(=O)O + [H] | 5.010 |
| fluoro | O=P(O)(O)OCF | [O]P(=O)(O)OCF + [H] | 5.031 |
| formyl | O=CCOP(=O)(O)O | [O]P(=O)(O)OCC=O + [H] | 5.095 |
| methylsulfonyl | CS(=O)(=O)COP(=O)(O)O | CS(=O)(=O)COP([O])(=O)O + [H] | 5.110 |

| substituent | molecule | product | bond dissociation enthalpy (eV) |
| --- | --- | --- | --- |
| trimethylsilyl | CC(=O)CCN(C=O)C[Si](C)(C)C | CC(=O)CC[N]C[Si](C)(C)C + [CH]=O | 3.875 |
| amino | CC(=O)CCN(C=O)CN | CC(=O)CC[N]CN + [CH]=O | 4.108 |
| H | CC(=O)CCN(C)C=O | C[N]CCC(C)=O + [CH]=O | 4.108 |
| bromo | CC(=O)CCN(C=O)CBr | CC(=O)CC[N]CBr + [CH]=O | 4.133 |
| propynyl | CC#CCN(C=O)CCC(C)=O | CC#CC[N]CCC(C)=O + [CH]=O | 4.137 |
| phenoxy | CC(=O)CCN(C=O)COc1ccccc1 | CC(=O)CC[N]COc1ccccc1 + [CH]=O | 4.171 |
| fluoro | CC(=O)CCN(C=O)CF | CC(=O)CC[N]CF + [CH]=O | 4.181 |
| hydroxy | CC(=O)CCN(C=O)CO | CC(=O)CC[N]CO + [CH]=O | 4.210 |

Deprotonation enthalpy

| substituent | molecule | product | deprotonation enthalpy (eV) |
| --- | --- | --- | --- |
| carbamoyl | NCCC(N)C(N)=O | [NH-]C(CCN)C(N)=O | 16.282 |
| 4-cyanophenyl | N#Cc1ccc(C(N)CCN)cc1 | N#Cc1ccc(C([NH-])CCN)cc1 | 16.344 |
| chloromethyl | NCCC(N)CCl | [NH-]C(CCl)CCN | 16.377 |
| hydroxymethyl | NCCC(N)CO | [NH-]C(CO)CCN | 16.384 |
| cyanomethyl | N#CCC(N)CCN | N#CCC([NH-])CCN | 16.414 |
| methoxy | COC(N)CCN | COC([NH-])CCN | 16.430 |
| acetyl | CC(=O)C(N)CCN | CC(=O)C([NH-])CCN | 16.510 |
| 2-oxopropyl | CC(=O)CC(N)CCN | CC(=O)CC([NH-])CCN | 16.570 |
| fluoromethyl | NCCC(N)CF | [NH-]C(CF)CCN | 16.608 |
| methoxymethyl | COCC(N)CCN | COCC([NH-])CCN | 16.708 |
| H | NCCCN | [NH-]CCCN | 16.917 |